## House cut from copper, Cu36, heated, 1.5 ps at each temperature, computed

| temperature (K) | bonds left from before heating | pieces | outcome |
| --- | --- | --- | --- |
| 300 | 99% | 1 | holds its shape |
| 700 | 97% | 1 | holds its shape |
| 1100 | 82% | 1 | rearranges |
| 1600 | 58% | 1 | loses its order |
| 2200 | 40% | 1 | loses its order |

Relaxed (Å):
Cu (-3.41, -1.78, 2.24); Cu (-2.90, -2.02, 4.66); Cu (-3.95, 0.29, 1.03); Cu (-4.01, 0.10, 3.63); Cu (-4.12, 2.26, 2.50); Cu (-3.75, 2.11, 5.10); Cu (-4.02, 2.56, 0.07); Cu (-3.11, 4.21, 3.67); Cu (-1.70, -1.33, 0.50); Cu (-1.16, -2.26, 2.92); Cu (-2.23, -0.92, 6.87); Cu (-1.89, 0.20, 2.26); Cu (-1.88, 0.11, 4.80); Cu (-1.96, 1.27, -0.00); Cu (-1.96, 2.18, 3.67); Cu (-1.85, 1.65, 6.66); Cu (-2.12, 3.22, 1.43); Cu (-1.32, 3.71, 5.45); Cu (0.65, -1.89, 1.34); Cu (-0.44, -1.77, 5.31); Cu (0.14, 0.29, 0.54); Cu (0.19, -0.26, 3.33); Cu (0.01, 0.13, 6.81); Cu (-0.03, 1.96, 2.35); Cu (0.09, 1.60, 4.92); Cu (0.05, 2.81, 0.18); Cu (-0.67, 4.25, 3.11); Cu (0.39, 2.70, 6.96); Cu (2.28, -0.64, -0.01); Cu (1.29, -2.36, 3.67); Cu (2.39, -0.48, 2.43); Cu (1.77, -0.31, 5.04); Cu (2.11, 1.58, 1.09); Cu (2.14, 1.70, 3.58); Cu (1.56, 3.71, 2.23); Cu (1.11, 3.74, 4.71)